Reaction enthalpies from bond strengths (computed, isolated molecules, 298.15 K, bond dissociation enthalpies in kcal/mol, machine-learned potential, ±0.5 kcal/mol)

CC(N)C(=O)OCS + S → NS + CCC(=O)OCS
Broken: N-C in CC(N)C(=O)OCS 79.5, S-H in S 90.9
Formed: N-S in NS 66.6, C-H in CCC(=O)OCS 93.5
ΔH = 170.4 - 160.1 = 10.3 kcal/mol

CCC(N)C(=O)OCF + Br → NBr + CCCC(=O)OCF
Broken: N-C in CCC(N)C(=O)OCF 80.1, Br-H in Br 87.2
Formed: N-Br in NBr 52.1, C-H in CCCC(=O)OCF 94.0
ΔH = 167.3 - 146.1 = 21.2 kcal/mol

CCCOC(=O)C(N)S + S → NC(S)C(=O)OCS + CC
Broken: C-C in CCCOC(=O)C(N)S 90.8, S-H in S 90.9
Formed: C-S in NC(S)C(=O)OCS 74.7, C-H in CC 101.0
ΔH = 181.7 - 175.7 = 6.0 kcal/mol